**Vibrations, calculated (isolated molecules, harmonic)**

**OCc1cc(C2CCC2)on1, C8H11NO2**

Frequencies (harmonic, cm-1): 31, 54, 97, 106, 162, 219, 275, 324, 380, 406, 464, 562, 654, 700, 721, 767, 793, 819, 864, 920, 942, 944, 953, 971, 998, 1015, 1034, 1044, 1084, 1124, 1161, 1207, 1210, 1249, 1256, 1262, 1275, 1284, 1313, 1354, 1368, 1417, 1480, 1485, 1493, 1510, 1518, 1534, 1650, 3054, 3073, 3074, 3077, 3087, 3117, 3128, 3136, 3147, 3278, 3837
Zero-point energy: 481.3 kJ/mol
Entropy at 298.15 K (vibrations below 60 cm^-1 counted as 60): 422.0 J/(mol K)
Rotational constants (GHz): 3.710, 0.511, 0.494

**OCc1cc(CCl)no1, C5H6ClNO2**

Frequencies (harmonic, cm-1): 39, 64, 94, 152, 228, 314, 350, 380, 426, 608, 669, 724, 764, 789, 823, 921, 941, 983, 1014, 1030, 1072, 1154, 1187, 1196, 1296, 1320, 1377, 1419, 1472, 1487, 1504, 1532, 1658, 3038, 3102, 3134, 3171, 3281, 3836
Zero-point energy: 290.4 kJ/mol
Entropy at 298.15 K (vibrations below 60 cm^-1 counted as 60): 395.6 J/(mol K)
Rotational constants (GHz): 4.229, 0.620, 0.571

**OCc1cc(CF)on1, C5H6FNO2**

Frequencies (harmonic, cm-1): 45, 66, 117, 159, 239, 299, 358, 410, 472, 627, 635, 718, 782, 827, 930, 968, 1010, 1021, 1052, 1084, 1105, 1155, 1208, 1266, 1271, 1371, 1410, 1432, 1477, 1509, 1514, 1539, 1661, 3058, 3064, 3114, 3120, 3293, 3837
Zero-point energy: 294.4 kJ/mol
Entropy at 298.15 K (vibrations below 60 cm^-1 counted as 60): 387.4 J/(mol K)
Rotational constants (GHz): 3.572, 0.922, 0.766

**OCc1cc(Cc2ccccc2)no1, C11H11NO2**

Frequencies (harmonic, cm-1): 18, 25, 45, 60, 124, 192, 217, 301, 310, 338, 382, 410, 422, 479, 574, 613, 629, 689, 707, 722, 757, 794, 819, 838, 860, 914, 927, 945, 980, 989, 1007, 1011, 1019, 1025, 1050, 1070, 1100, 1151, 1172, 1195, 1198, 1200, 1227, 1313, 1318, 1344, 1367, 1374, 1420, 1462, 1480, 1491, 1504, 1531, 1534, 1634, 1654, 1660, 3036, 3055, 3106, 3133, 3172, 3174, 3188, 3198, 3209, 3274, 3834
Zero-point energy: 526.2 kJ/mol
Entropy at 298.15 K (vibrations below 60 cm^-1 counted as 60): 464.4 J/(mol K)
Rotational constants (GHz): 1.736, 0.314, 0.305

**OCc1cc(Cc2ccccc2)on1, C11H11NO2**

Frequencies (harmonic, cm-1): 17, 26, 48, 64, 116, 184, 242, 268, 320, 330, 367, 410, 446, 482, 591, 627, 633, 638, 705, 712, 765, 799, 822, 836, 859, 929, 943, 944, 970, 988, 1007, 1012, 1018, 1020, 1050, 1084, 1102, 1151, 1173, 1200, 1202, 1206, 1225, 1248, 1333, 1363, 1369, 1373, 1417, 1475, 1487, 1489, 1509, 1531, 1536, 1635, 1647, 1657, 3048, 3056, 3090, 3119, 3174, 3174, 3189, 3199, 3210, 3282, 3841
Zero-point energy: 526.2 kJ/mol
Entropy at 298.15 K (vibrations below 60 cm^-1 counted as 60): 465.0 J/(mol K)
Rotational constants (GHz): 1.314, 0.362, 0.320

**OCc1cc(Cl)on1, C4H4ClNO2**

Frequencies (harmonic, cm-1): 55, 115, 202, 267, 331, 379, 433, 500, 646, 666, 763, 812, 926, 969, 989, 1009, 1086, 1113, 1206, 1253, 1372, 1415, 1477, 1498, 1508, 1614, 3057, 3119, 3295, 3838
Zero-point energy: 214.8 kJ/mol
Entropy at 298.15 K (vibrations below 60 cm^-1 counted as 60): 362.0 J/(mol K)
Rotational constants (GHz): 5.094, 0.898, 0.793